Bonds broken and formed (computed, gas phase, 298.15 K, bond dissociation enthalpies in kJ/mol, ±2 kJ/mol):

CS(=O)(=O)C1CCN(C=O)C(=O)C1 + N -> CS(=O)(=O)C1CCN(N)C(=O)C1 + C=O
Broken: N-C in CS(=O)(=O)C1CCN(C=O)C(=O)C1 415.6, N-H in N 448.6
Formed: N-N in CS(=O)(=O)C1CCN(N)C(=O)C1 319.2, C-H in C=O 368.5
ΔH = 864.2 - 687.7 = 176.5 kJ/mol